Calculated geometry (gas phase, Å, at the energy minimum):

23
C7H13NO2
H 0.7631 1.0712 -2.6628
H 0.3905 -0.5724 -2.1054
C 1.1715 0.0654 -2.5230
H 3.0584 0.7829 0.0154
C 2.0770 0.7099 -0.4490
C -2.5607 -0.1172 0.7316
H -3.2760 -0.8453 0.3622
N 1.1951 -0.0102 0.4196
C -3.0836 0.9149 1.6356
C 1.6172 -1.3313 0.8203
H 1.2091 -1.5638 1.8038
H -4.1336 0.9280 1.8999
H -0.4090 1.2416 -0.0025
H 1.6581 1.7104 -0.5940
O -2.8091 1.2087 0.2619
H 1.2887 -2.1032 0.1170
H -0.9595 -1.5661 1.1068
H -2.3974 1.3674 2.3403
H 2.7028 -1.3541 0.8737
C -1.1492 -0.5595 0.7601
H 1.4844 -0.3304 -3.4845
C -0.1569 0.2563 0.3698
O 2.3192 0.0969 -1.6966
SMILES: COCN(C)/C=C/[C@H]1CO1